Electron affinities of radicals (computed, isolated molecules, 298.15 K, from a machine-learned potential, ±0.5 kcal/mol)

radical                    anion                       electron affinity (kcal/mol)
O=C([CH]C1CC1)OCc1ccccc1   O=C([CH-]C1CC1)OCc1ccccc1   38.4
O=C([CH]C1CO1)OCOC(F)(F)F  O=C([CH-]C1CO1)OCOC(F)(F)F  58.5
O=C([CH]CCO)OCC1CO1        O=C([CH-]CCO)OCC1CO1        51.8
O=C([CH]CF)OC[SiH3]        O=C([CH-]CF)OC[SiH3]        53.1
O=C([CH]CO)OCBr            O=C([CH-]CO)OCBr            58.1
[O]CCC(=O)OCBr             O=C(CC[O-])OCBr             61.1
O=C([CH]CO)OC[N+](=O)[O-]  O=C([CH-]CO)OC[N+](=O)[O-]  60.5
[O]CCC(=O)OC[N+](=O)[O-]   O=C(CC[O-])OC[N+](=O)[O-]   58.1
O=C([CH]CO)OCc1ccccc1      O=C([CH-]CO)OCc1ccccc1      49.4
[O]CCC(=O)OCc1ccccc1       O=C(CC[O-])OCc1ccccc1       50.7
O=C([CH]Cc1ccccc1)OCCO     O=C([CH-]Cc1ccccc1)OCCO     52.2
[O]CCOC(=O)CCc1ccccc1      O=C(CCc1ccccc1)OCC[O-]      55.8